Conformers (computed, gas phase, atoms numbered as in the SMILES, hydrogens last, from a machine-learned potential, ±0.4 kJ/mol)

**COC(=O)[C@@H](CO)Cc1ccc(OC)cc1**

{"conformer": "1", "shape": "C1-O2-C3-O4 -4°; O2-C3-C5-C6 134°; C3-C5-C6-O7 65°; C5-C6-O7-H23 -51°; C3-C5-C8-C9 55°; hydrogen bond O7-H···O4 2.05 Å", "energy_above_the_lowest_kj_per_mol": 0.0}
{"conformer": "2", "shape": "C1-O2-C3-O4 -4°; O2-C3-C5-C6 134°; C3-C5-C6-O7 64°; C5-C6-O7-H23 -50°; C3-C5-C8-C9 54°; hydrogen bond O7-H···O4 2.04 Å", "energy_above_the_lowest_kj_per_mol": 0.2}
{"conformer": "3", "shape": "C1-O2-C3-O4 0°; O2-C3-C5-C6 173°; C3-C5-C6-O7 -59°; C5-C6-O7-H23 68°; C3-C5-C8-C9 175°; hydrogen bond O7-H···O4 2.17 Å", "energy_above_the_lowest_kj_per_mol": 2.7}
{"conformer": "4", "shape": "C1-O2-C3-O4 -2°; O2-C3-C5-C6 117°; C3-C5-C6-O7 -176°; C5-C6-O7-H23 -178°; C3-C5-C8-C9 61°", "energy_above_the_lowest_kj_per_mol": 9.5}
{"conformer": "5", "shape": "C1-O2-C3-O4 0°; O2-C3-C5-C6 62°; C3-C5-C6-O7 -73°; C5-C6-O7-H23 49°; C3-C5-C8-C9 170°", "energy_above_the_lowest_kj_per_mol": 9.7}

**C=CCC/C(O)=C/c1cccs1**

{"conformer": "1", "shape": "C1-C2-C3-C4 118°; C2-C3-C4-C5 -60°; C3-C4-C5-O6 -61°; C4-C5-O6-H20 -175°; C5-C7-C8-C9 41°", "energy_above_the_lowest_kj_per_mol": 0.0}
{"conformer": "2", "shape": "C1-C2-C3-C4 119°; C2-C3-C4-C5 64°; C3-C4-C5-O6 62°; C4-C5-O6-H20 173°; C5-C7-C8-C9 -39°", "energy_above_the_lowest_kj_per_mol": 0.5}
{"conformer": "3", "shape": "C1-C2-C3-C4 118°; C2-C3-C4-C5 178°; C3-C4-C5-O6 -64°; C4-C5-O6-H20 -174°; C5-C7-C8-C9 40°", "energy_above_the_lowest_kj_per_mol": 0.7}
{"conformer": "4", "shape": "C1-C2-C3-C4 118°; C2-C3-C4-C5 176°; C3-C4-C5-O6 -66°; C4-C5-O6-H20 173°; C5-C7-C8-C9 -41°", "energy_above_the_lowest_kj_per_mol": 0.7}
{"conformer": "5", "shape": "C1-C2-C3-C4 118°; C2-C3-C4-C5 180°; C3-C4-C5-O6 64°; C4-C5-O6-H20 -173°; C5-C7-C8-C9 41°", "energy_above_the_lowest_kj_per_mol": 1.3}

**C=CCC/C(O)=C\c1cccs1**

{"conformer": "1", "shape": "C1-C2-C3-C4 119°; C2-C3-C4-C5 61°; C3-C4-C5-O6 63°; C4-C5-O6-H20 180°; C5-C7-C8-C9 43°", "energy_above_the_lowest_kj_per_mol": 0.0}
{"conformer": "2", "shape": "C1-C2-C3-C4 -117°; C2-C3-C4-C5 -179°; C3-C4-C5-O6 -74°; C4-C5-O6-H20 178°; C5-C7-C8-C9 -37°", "energy_above_the_lowest_kj_per_mol": 1.3}
{"conformer": "3", "shape": "C1-C2-C3-C4 -2°; C2-C3-C4-C5 179°; C3-C4-C5-O6 74°; C4-C5-O6-H20 -178°; C5-C7-C8-C9 39°", "energy_above_the_lowest_kj_per_mol": 1.4}
{"conformer": "4", "shape": "C1-C2-C3-C4 -111°; C2-C3-C4-C5 68°; C3-C4-C5-O6 60°; C4-C5-O6-H20 -180°; C5-C7-C8-C9 53°", "energy_above_the_lowest_kj_per_mol": 2.4}

**CSCC(=O)N(C)C[N+](=O)[O-]**

{"conformer": "1", "shape": "C1-S2-C3-C4 58°; S2-C3-C4-O5 -102°; C3-C4-N6-C7 -13°; C4-N6-C8-N9 80°; N6-C8-N9-O10 179°", "energy_above_the_lowest_kj_per_mol": 0.0}
{"conformer": "2", "shape": "C1-S2-C3-C4 -61°; S2-C3-C4-O5 102°; C3-C4-N6-C7 -12°; C4-N6-C8-N9 85°; N6-C8-N9-O10 -2°", "energy_above_the_lowest_kj_per_mol": 1.4}
{"conformer": "3", "shape": "C1-S2-C3-C4 54°; S2-C3-C4-O5 -108°; C3-C4-N6-C7 173°; C4-N6-C8-N9 81°; N6-C8-N9-O10 164°", "energy_above_the_lowest_kj_per_mol": 3.0}
{"conformer": "4", "shape": "C1-S2-C3-C4 -177°; S2-C3-C4-O5 106°; C3-C4-N6-C7 -15°; C4-N6-C8-N9 82°; N6-C8-N9-O10 0°", "energy_above_the_lowest_kj_per_mol": 10.3}
{"conformer": "5", "shape": "C1-S2-C3-C4 67°; S2-C3-C4-O5 -3°; C3-C4-N6-C7 12°; C4-N6-C8-N9 -80°; N6-C8-N9-O10 -178°", "energy_above_the_lowest_kj_per_mol": 10.9}

**CC(=O)Oc1cc(Cl)no1**

{"conformer": "1", "shape": "C1-C2-O4-C5 -180°; C2-O4-C5-C6 -1°", "energy_above_the_lowest_kj_per_mol": 0.0}
{"conformer": "2", "shape": "C1-C2-O4-C5 -177°; C2-O4-C5-C6 -101°", "energy_above_the_lowest_kj_per_mol": 6.5}
{"conformer": "3", "shape": "C1-C2-O4-C5 -6°; C2-O4-C5-C6 116°", "energy_above_the_lowest_kj_per_mol": 19.1}

**CC#C/C=C/OCC1CCC1**

{"conformer": "1", "shape": "C4-C5-O6-C7 0°; C5-O6-C7-C8 180°; O6-C7-C8-C9 -53°", "energy_above_the_lowest_kj_per_mol": 0.0}
{"conformer": "2", "shape": "C4-C5-O6-C7 0°; C5-O6-C7-C8 180°; O6-C7-C8-C9 -173°", "energy_above_the_lowest_kj_per_mol": 0.5}
{"conformer": "3", "shape": "C4-C5-O6-C7 0°; C5-O6-C7-C8 180°; O6-C7-C8-C9 -51°", "energy_above_the_lowest_kj_per_mol": 3.4}
{"conformer": "4", "shape": "C4-C5-O6-C7 1°; C5-O6-C7-C8 80°; O6-C7-C8-C9 169°", "energy_above_the_lowest_kj_per_mol": 5.2}
{"conformer": "5", "shape": "C4-C5-O6-C7 174°; C5-O6-C7-C8 179°; O6-C7-C8-C9 -54°", "energy_above_the_lowest_kj_per_mol": 7.3}